## Reaction enthalpies from bond strengths (computed, isolated molecules, 298.15 K, bond dissociation enthalpies in kJ/mol, from a machine-learned potential, ±2 kJ/mol)

CCCC=NCC + bromine, BrBr -> CCN=CCCCBr + hydrogen bromide, Br; broken C-H in CCCC=NCC 423.0, Br-Br in bromine, BrBr 192.5; formed C-Br in CCN=CCCCBr 303.0, H-Br in hydrogen bromide, Br 364.7; ΔH 615.5 - 667.7 = -52.2 kJ/mol